**Reaction thermochemistry (calculated, gas phase, 298.15 K, ±0.03 eV)**

reaction: type, reaction enthalpy (eV), ΔG (eV)
CC(=NO)C(C)(C)C + ClCl → CC(=NO)C(C)(C)CCl + Cl: chlorination of a saturated carbon, -1.233, -1.213
CC(=NO)C(C)(C)C + C → CC + CC(=NO)C(C)C: exchange of groups with methane, 0.180, 0.113
CC(=NO)C(C)(C)C + ClCl → CC(C)(C)C(CCl)=NO + Cl: chlorination of a saturated carbon, -1.073, -1.032
CC(=NO)C(C)(C)C + [H][H] → CC(NO)C(C)(C)C: hydrogenation of the C=N bond, -0.444, -0.063
CC(=NO)C(C)(C)C + C → CC + CC(C)(C)C=NO: exchange of groups with methane, 0.287, 0.241
NCC1CC1c1ccc(C(F)(F)F)cc1 + [H][H] → NCCCCc1ccc(C(F)(F)F)cc1: opening of the three-membered ring with hydrogen, -1.440, -1.091
NCC1CC1c1ccc(C(F)(F)F)cc1 + O[N+](=O)[O-] → NCC1CC1c1ccc(C(F)(F)F)c([N+](=O)[O-])c1 + O: nitration of the aromatic ring with nitric acid, -0.983, -0.904
NCC1CC1c1ccc(C(F)(F)F)cc1 + C → CC1CC1c1ccc(C(F)(F)F)cc1 + CN: exchange of groups with methane, 0.202, 0.115
NCC1CC1c1ccc(C(F)(F)F)cc1 + C → Cc1ccc(C2CC2CN)cc1 + FC(F)F: exchange of groups with methane, 0.274, 0.175
NCC1CC1c1ccc(C(F)(F)F)cc1 + ClCl → NCC1CC1c1ccc(C(F)(F)F)cc1Cl + Cl: chlorination of the aromatic ring, -1.232, -1.202
NCC1CC1c1ccc(C(F)(F)F)cc1 + [H][H] → CC(CCN)c1ccc(C(F)(F)F)cc1: opening of the three-membered ring with hydrogen, -1.519, -1.165
NCC1CC1c1ccc(C(F)(F)F)cc1 + ClCl → NCC1CC1c1ccc(C(F)(F)F)c(Cl)c1 + Cl: chlorination of the aromatic ring, -1.145, -1.109
NCC1CC1c1ccc(C(F)(F)F)cc1 + ClCl → NCC1CC1(Cl)c1ccc(C(F)(F)F)cc1 + Cl: chlorination of a saturated carbon, -1.238, -1.203
NCc1cnco1 + O[N+](=O)[O-] → NCc1cnc([N+](=O)[O-])o1 + O: nitration of the aromatic ring with nitric acid, -0.858, -0.808
NCc1cnco1 + ClCl → NC(Cl)c1cnco1 + Cl: chlorination of a saturated carbon, -1.387, -1.355
NCc1cnco1 + ClCl → NCc1cnc(Cl)o1 + Cl: chlorination of the aromatic ring, -1.125, -1.106
NCc1cnco1 + ClCl → NCc1ocnc1Cl + Cl: chlorination of the aromatic ring, -1.165, -1.149
NCc1cnco1 + O[N+](=O)[O-] → NCc1ocnc1[N+](=O)[O-] + O: nitration of the aromatic ring with nitric acid, -1.122, -1.051
NCc1cnco1 + C → CN + Cc1cnco1: exchange of groups with methane, 0.150, 0.068
O=C1CCC(c2ccccc2)CC1CO → O=CC1CC(c2ccccc2)CCC1=O + [H][H]: loss of hydrogen from the alcohol, 0.907, 0.508
O=C1CCC(c2ccccc2)CC1CO + O → OCC1CC(c2ccccc2)CCC1(O)O: hydration of the carbonyl group, -0.261, 0.252
O=C1CCC(c2ccccc2)CC1CO + C#N → N#CC1(O)CCC(c2ccccc2)CC1CO: addition of hydrogen cyanide to the carbonyl group, -0.559, -0.049
O=C1CCC(c2ccccc2)CC1CO + ClCl → O=C1CCC(c2ccc(Cl)cc2)CC1CO + Cl: chlorination of the aromatic ring, -1.265, -1.234
O=C1CCC(c2ccccc2)CC1CO + O[N+](=O)[O-] → O=C1CCC(c2cccc([N+](=O)[O-])c2)CC1CO + O: nitration of the aromatic ring with nitric acid, -1.319, -1.241
O=C1CCC(c2ccccc2)CC1CO + ClCl → O=C1CCC(c2cccc(Cl)c2)CC1CO + Cl: chlorination of the aromatic ring, -1.277, -1.245
O=C1CCC(c2ccccc2)CC1CO + [H][H] → OCC1CC(c2ccccc2)CCC1O: hydrogenation of the C=O bond, -0.628, -0.238
O=C1CCC(c2ccccc2)CC1CO + O[N+](=O)[O-] → O=C1CCC(c2ccccc2[N+](=O)[O-])CC1CO + O: nitration of the aromatic ring with nitric acid, -1.190, -1.108
O=CC1CCCCC1S + [H][H] → OCC1CCCCC1S: hydrogenation of the C=O bond, -0.770, -0.402
O=CC1CCCCC1S + OO → O=C(O)C1CCCCC1S + O: oxidation of the C(=O)-H group with hydrogen peroxide, -3.890, -3.843
O=CC1CCCCC1S + CN → CN=CC1CCCCC1S + O: imine formation with methylamine, -0.269, -0.221
O=CC1CCCCC1S + C → C=O + CC1CCCCC1S: exchange of groups with methane, 0.416, 0.343
O=CC1CCCCC1S + ClCl → O=CC1(Cl)CCCCC1S + Cl: chlorination of a saturated carbon, -1.366, -1.348
O=CC1CCCCC1S + C#N → N#CC(O)C1CCCCC1S: addition of hydrogen cyanide to the carbonyl group, -0.686, -0.196
O=CC1CCCCC1S + O → OC(O)C1CCCCC1S: hydration of the carbonyl group, -0.321, 0.160
O=CC1CCCCC1S + NO → ON=CC1CCCCC1S + O: oxime formation, -0.578, -0.548
CC(=O)Nc1ccc2cccc(N)c2c1 + O → CC(=O)O + Nc1ccc2cccc(N)c2c1: hydrolysis of the C(=O)-N bond, 0.101, 0.043
CC(=O)Nc1ccc2cccc(N)c2c1 + O[N+](=O)[O-] → CC(=O)Nc1ccc2ccc([N+](=O)[O-])c(N)c2c1 + O: nitration of the aromatic ring with nitric acid, -1.456, -1.400
CC(=O)Nc1ccc2cccc(N)c2c1 + ClCl → CC(=O)Nc1cc(Cl)c2cccc(N)c2c1 + Cl: chlorination of the aromatic ring, -1.258, -1.234
CC(=O)Nc1ccc2cccc(N)c2c1 + O[N+](=O)[O-] → CC(=O)Nc1cc([N+](=O)[O-])c2cccc(N)c2c1 + O: nitration of the aromatic ring with nitric acid, -1.150, -1.090
CC(=O)Nc1ccc2cccc(N)c2c1 + C → CC + Nc1cccc2ccc(NC=O)cc12: exchange of groups with methane, 0.375, 0.370
CC(=O)Nc1ccc2cccc(N)c2c1 + ClCl → Nc1cccc2ccc(NC(=O)CCl)cc12 + Cl: chlorination of a saturated carbon, -1.175, -1.115
CC(=O)Nc1ccc2cccc(N)c2c1 + ClCl → CC(=O)Nc1cc2c(N)cccc2cc1Cl + Cl: chlorination of the aromatic ring, -1.315, -1.287
C#Cc1ccc2ccc(OC)nc2c1 + ClCl → C#Cc1ccc2ccc(OCCl)nc2c1 + Cl: chlorination of a saturated carbon, -1.259, -1.228
C#Cc1ccc2ccc(OC)nc2c1 + O[N+](=O)[O-] → C#Cc1ccc2c([N+](=O)[O-])cc(OC)nc2c1 + O: nitration of the aromatic ring with nitric acid, -1.064, -1.006
C#Cc1ccc2ccc(OC)nc2c1 + [H][H] → C=Cc1ccc2ccc(OC)nc2c1: hydrogenation of the C#C bond to C=C, -1.794, -1.411
C#Cc1ccc2ccc(OC)nc2c1 + ClCl → C#Cc1cc2nc(OC)ccc2cc1Cl + Cl: chlorination of the aromatic ring, -1.206, -1.183
C#Cc1ccc2ccc(OC)nc2c1 + O[N+](=O)[O-] → C#Cc1ccc2ccc(OC)nc2c1[N+](=O)[O-] + O: nitration of the aromatic ring with nitric acid, -1.033, -0.983
C#Cc1ccc2ccc(OC)nc2c1 + C → C#C + COc1ccc2ccc(C)cc2n1: exchange of groups with methane, 0.329, 0.306
C#Cc1ccc2ccc(OC)nc2c1 + ClCl → C#Cc1ccc2ccc(OC)nc2c1Cl + Cl: chlorination of the aromatic ring, -1.172, -1.146
CS(=O)(=O)C1CCNCC1 + ClCl → CS(=O)(=O)C1CCNC(Cl)C1 + Cl: chlorination of a saturated carbon, -1.577, -1.554
CS(=O)(=O)C1CCNCC1 + ClCl → O=S(=O)(CCl)C1CCNCC1 + Cl: chlorination of a saturated carbon, -0.991, -0.968